Reaction enthalpies from bond strengths, computed (isolated molecules, 298.15 K, bond dissociation enthalpies in kcal/mol, machine-learned potential, ±0.5 kcal/mol):

O=CC1CC(S)C(=O)O1 + methane (C) -> acetaldehyde (CC=O) + O=C1OCCC1S; broken C-C in O=CC1CC(S)C(=O)O1 80.3, C-H in methane (C) 104.7; formed C-C in acetaldehyde (CC=O) 84.4, C-H in O=C1OCCC1S 97.9; ΔH 185.0 - 182.3 = 2.7 kcal/mol

C#CC1CCCC1OC + hydrogen bromide (Br) -> bromoacetylene (C#CBr) + methoxycyclopentane (COC1CCCC1); broken C-C in C#CC1CCCC1OC 123.4, Br-H in hydrogen bromide (Br) 87.2; formed C-Br in bromoacetylene (C#CBr) 95.3, C-H in methoxycyclopentane (COC1CCCC1) 97.0; ΔH 210.6 - 192.3 = 18.3 kcal/mol

CC(=O)OCOC(=O)C(N)c1ccccc1 + hydrogen bromide (Br) -> CC(=O)Br + NC(C(=O)OCO)c1ccccc1; broken C-O in CC(=O)OCOC(=O)C(N)c1ccccc1 96.2, Br-H in hydrogen bromide (Br) 87.2; formed C-Br in CC(=O)Br 69.3, O-H in NC(C(=O)OCO)c1ccccc1 107.4; ΔH 183.4 - 176.7 = 6.7 kcal/mol

FC(F)(F)CC=CCCc1ccccc1 + ammonia (N) -> NF + FC(F)CC=CCCc1ccccc1; broken F-C in FC(F)(F)CC=CCCc1ccccc1 127.8, N-H in ammonia (N) 107.2; formed F-N in NF 69.7, C-H in FC(F)CC=CCCc1ccccc1 101.9; ΔH 235.0 - 171.6 = 63.4 kcal/mol

CC(=O)Oc1coc(C(C)=O)n1 + hydrogen ([H][H]) -> acetaldehyde (CC=O) + CC(=O)c1nc(O)co1; broken C-O in CC(=O)Oc1coc(C(C)=O)n1 73.4, H-H in hydrogen ([H][H]) 104.1; formed C-H in acetaldehyde (CC=O) 89.1, O-H in CC(=O)c1nc(O)co1 84.9; ΔH 177.5 - 174.0 = 3.5 kcal/mol

COC(=O)C1CCCC([N+](=O)[O-])O1 + hydrogen bromide (Br) -> O=[N+]([O-])C1CCCC(Br)O1 + methyl formate (COC=O); broken C-C in COC(=O)C1CCCC([N+](=O)[O-])O1 88.7, Br-H in hydrogen bromide (Br) 87.2; formed C-Br in O=[N+]([O-])C1CCCC(Br)O1 68.5, C-H in methyl formate (COC=O) 99.4; ΔH 175.9 - 167.9 = 8.0 kcal/mol

C#CCC(=O)C=CC=C + hydrogen ([H][H]) -> C#CCC=O + 1,3-butadiene (C=CC=C); broken C-C in C#CCC(=O)C=CC=C 98.6, H-H in hydrogen ([H][H]) 104.1; formed C-H in C#CCC=O 90.2, C-H in 1,3-butadiene (C=CC=C) 111.8; ΔH 202.7 - 202.0 = 0.7 kcal/mol